Distorted molecules, calculated positions (Å) and forces (eV/Å, ±0.009). Atoms in the order of the SMILES, hydrogens last

N#CC/N=C\C=C\N:

Energy above the relaxed shape: 1.077 eV

atom x y z Fx Fy Fz
N1 1.150 0.173 2.917 0.401 -1.056 1.017
C2 0.867 1.008 2.188 -0.682 1.248 -1.093
C3 0.502 2.027 1.173 -2.084 -1.638 0.105
N4 1.089 1.704 -0.086 2.453 5.198 2.021
C5 0.764 0.740 -0.748 -2.042 -4.083 -0.712
C6 -0.193 -0.288 -0.337 1.041 -1.791 -5.150
C7 -0.499 -1.309 -1.264 5.772 6.108 -0.495
N8 -1.344 -2.226 -1.159 -5.048 -7.223 1.835
H9 -0.632 2.015 1.029 1.173 0.044 0.586
H10 0.767 2.980 1.569 0.421 0.731 -0.136
H11 1.298 0.659 -1.666 0.062 -0.571 -0.953
H12 -0.704 -0.254 0.532 -1.400 0.208 2.765
H13 0.089 -1.308 -2.226 -0.675 0.145 1.054
H14 -1.708 -2.469 -0.210 0.320 0.783 -1.208
H15 -1.315 -3.133 -1.689 0.287 1.896 0.364

C=C[C@H](N/C=C/OC)c1ccc(N)cc1:

Energy above the relaxed shape: 0.868 eV

atom x y z Fx Fy Fz
C1 -1.608 2.092 -1.219 0.149 0.198 -0.560
C2 -1.572 1.325 -0.158 0.304 -2.084 2.394
C3 -0.360 0.412 0.301 -0.542 2.856 -1.975
N4 0.795 0.755 -0.579 0.417 -2.492 0.157
C5 1.639 1.819 -0.248 -1.890 0.750 1.235
C6 1.268 2.864 0.518 0.570 -0.026 -0.153
O7 2.036 3.974 0.828 -1.251 -1.061 -0.334
C8 3.310 3.876 0.305 1.239 2.560 0.189
C9 -0.678 -1.012 0.209 -0.843 -1.753 -0.366
C10 -0.393 -1.881 1.242 0.731 -0.518 0.863
C11 -0.637 -3.266 1.200 -0.938 2.751 -2.178
C12 -1.278 -3.755 0.064 0.977 -1.185 1.121
N13 -1.461 -5.146 0.006 -1.600 1.628 -5.822
C14 -1.556 -2.910 -1.009 -0.876 -2.601 -0.191
C15 -1.304 -1.603 -0.916 0.650 3.100 -0.147
H16 -2.502 2.632 -1.416 -0.481 0.470 -0.285
H17 -0.778 2.172 -1.900 0.134 0.018 -0.017
H18 -2.440 1.222 0.540 0.659 0.269 -0.761
H19 -0.149 0.702 1.318 0.224 -0.037 0.589
H20 1.353 -0.128 -0.720 -0.775 1.459 0.138
H21 2.547 1.786 -0.727 1.903 -0.081 -0.901
H22 0.299 2.920 0.944 -0.581 0.151 0.341
H23 3.789 4.846 0.615 -0.109 -1.100 -0.300
H24 3.352 3.852 -0.783 -0.259 -0.185 -0.159
H25 3.843 3.048 0.716 0.468 -0.671 0.275
H26 0.111 -1.499 2.124 -0.075 0.099 0.013
H27 -0.374 -3.841 2.010 0.469 -1.418 1.562
H28 -2.240 -5.416 -0.674 1.659 0.382 1.501
H29 -1.558 -5.572 0.831 -0.478 -1.840 3.700
H30 -2.025 -3.380 -1.879 0.156 0.466 0.157
H31 -1.567 -0.932 -1.725 -0.010 -0.105 -0.087